# Geometry and vibrations, calculated (gas phase, Å, at the energy minimum)

## CN[C@@H]1[C@H](O)[C@H]1C=O, C5H9NO2

Vibrational wavenumbers, cm⁻¹: 93, 116, 150, 198, 226, 262, 288, 376, 414, 573, 653, 701, 774, 833, 873, 960, 978, 1027, 1046, 1070, 1112, 1134, 1149, 1182, 1215, 1230, 1303, 1351, 1404, 1422, 1458, 1464, 1498, 1506, 1528, 1747, 2951, 3006, 3094, 3114, 3136, 3193, 3204, 3542, 3682
Zero-point energy: 89.0 kcal/mol
Entropy at 298.15 K (vibrations below 60 cm^-1 counted as 60): 376.0 J/(mol K)
Rotational constants (GHz): 3.504, 1.364, 1.130

17
C5H9NO2
O -1.947 -0.788 0.292
H -1.740 1.258 0.090
H -1.285 -1.481 0.436
C 0.253 0.279 0.017
H 0.147 -0.730 2.479
N 0.768 -0.968 0.502
H -0.430 1.368 -3.253
H 1.487 -1.856 2.253
C -1.226 0.325 -0.084
H 0.772 1.200 0.266
H 1.775 -0.106 2.183
H 1.592 -1.234 -0.020
O -0.147 2.587 -1.680
C 1.071 -0.905 1.930
C -0.378 0.257 -1.364
C -0.305 1.485 -2.164
H -0.407 -0.691 -1.881

## CN[C@@H]1[C@@H](Oc2ccnnc2)C[C@H]1P(C)C, C11H18N3OP

Vibrational wavenumbers, cm⁻¹: 27, 36, 48, 72, 73, 101, 130, 144, 187, 190, 199, 206, 223, 255, 267, 290, 313, 359, 385, 399, 472, 531, 564, 568, 612, 668, 689, 731, 757, 762, 790, 824, 845, 859, 869, 883, 910, 933, 957, 967, 978, 998, 1004, 1029, 1059, 1061, 1075, 1104, 1112, 1123, 1154, 1169, 1190, 1207, 1233, 1240, 1254, 1293, 1299, 1302, 1316, 1330, 1332, 1361, 1402, 1411, 1462, 1465, 1468, 1477, 1478, 1479, 1484, 1499, 1506, 1527, 1610, 1623, 2994, 3014, 3022, 3022, 3025, 3043, 3063, 3085, 3110, 3112, 3124, 3132, 3132, 3132, 3187, 3193, 3225, 3519
Zero-point energy: 177.8 kcal/mol
Entropy at 298.15 K (vibrations below 60 cm^-1 counted as 60): 558.3 J/(mol K)
Rotational constants (GHz): 0.917, 0.220, 0.190

34
C11H18N3OP
C -1.144 -3.910 -0.057
H 0.680 2.491 1.650
C 0.633 3.223 0.859
H 0.144 -1.698 1.246
H -0.735 0.564 1.854
C 0.716 4.588 1.148
H 1.392 0.618 0.502
H -1.670 0.615 0.338
H -0.557 -3.850 -0.972
H -0.379 -0.690 -1.595
H 2.012 -1.774 -0.330
H 2.524 -0.038 -2.044
C 2.164 -1.055 -2.234
C 0.289 -0.813 -0.737
C 0.461 0.564 -0.073
H 0.833 4.920 2.171
H -1.884 -4.702 -0.168
H -3.333 -3.266 2.001
C 0.431 3.955 -1.385
O 0.388 1.651 -0.981
N 1.406 -1.627 -1.127
H -0.477 -4.159 0.771
H 0.315 3.748 -2.441
H 1.528 -1.025 -3.118
H 3.018 -1.692 -2.454
N 0.515 5.227 -1.040
C -0.524 -1.250 0.502
C -2.526 -2.535 1.961
H -2.909 -1.594 2.355
N 0.661 5.560 0.249
C 0.484 2.892 -0.470
P -1.995 -2.308 0.216
H -1.705 -2.880 2.592
C -0.758 0.252 0.813

## CN[C@@H]1[C@H](Oc2ccnnc2)C[C@@H]1P(C)C, C11H18N3OP

Vibrational wavenumbers, cm⁻¹: 24, 54, 59, 74, 91, 110, 128, 165, 188, 200, 203, 208, 228, 246, 270, 292, 320, 345, 398, 453, 513, 526, 541, 629, 657, 673, 697, 727, 738, 758, 822, 829, 848, 858, 876, 893, 911, 932, 936, 959, 969, 979, 1002, 1011, 1033, 1047, 1059, 1084, 1116, 1139, 1153, 1171, 1194, 1208, 1241, 1255, 1273, 1283, 1298, 1301, 1314, 1329, 1332, 1359, 1375, 1410, 1459, 1467, 1468, 1472, 1477, 1479, 1484, 1501, 1510, 1532, 1610, 1623, 2992, 3022, 3024, 3042, 3052, 3057, 3067, 3078, 3111, 3111, 3119, 3127, 3127, 3137, 3187, 3194, 3222, 3508
Zero-point energy: 178.1 kcal/mol
Entropy at 298.15 K (vibrations below 60 cm^-1 counted as 60): 550.6 J/(mol K)
Rotational constants (GHz): 0.753, 0.287, 0.249

34
C11H18N3OP
C 0.267 -3.586 -0.943
H 1.281 1.140 -1.927
H -1.833 -2.597 -2.903
C -1.046 -1.867 -2.716
H 1.630 -1.286 -1.767
H -2.482 1.066 2.340
H 0.979 -3.676 -1.765
H -0.436 0.863 -1.580
C 0.581 0.635 -1.263
H 0.314 -1.381 1.600
N -2.997 3.990 0.989
H 3.043 -0.875 2.522
C 1.962 -0.845 2.659
C -1.110 1.964 0.941
H 0.794 -3.712 0.002
C 0.928 -0.864 -1.045
C -1.905 4.068 0.242
H 1.711 -1.500 3.490
H -0.203 -2.080 -3.376
C -2.280 1.926 1.716
P -0.562 -1.949 -0.945
N 1.314 -1.330 1.447
H 1.677 0.179 2.927
H -1.817 4.976 -0.340
C 1.559 -0.479 0.319
C -0.914 3.087 0.166
H -1.445 -0.882 -2.953
H -0.055 3.221 -0.474
H 1.478 1.797 0.465
N -3.178 2.894 1.739
H 2.638 -0.349 0.209
H -0.482 -4.372 -1.034
C 0.878 0.919 0.222
O -0.289 0.903 1.034

## CN[C@H]1[C@@H](Oc2ccnnc2)C[C@@H]1P(C)C, C11H18N3OP

Vibrational wavenumbers, cm⁻¹: 24, 37, 53, 74, 86, 112, 140, 153, 175, 196, 207, 213, 242, 248, 249, 284, 330, 389, 399, 425, 472, 536, 546, 586, 653, 681, 694, 727, 744, 758, 816, 836, 849, 849, 872, 904, 923, 928, 931, 961, 976, 981, 994, 1007, 1023, 1041, 1059, 1094, 1117, 1145, 1162, 1171, 1195, 1206, 1230, 1250, 1273, 1282, 1299, 1309, 1318, 1330, 1332, 1373, 1374, 1409, 1459, 1464, 1468, 1475, 1479, 1480, 1484, 1501, 1506, 1530, 1610, 1622, 2990, 3028, 3032, 3044, 3054, 3058, 3069, 3078, 3115, 3122, 3123, 3124, 3127, 3132, 3187, 3191, 3224, 3527
Zero-point energy: 178.1 kcal/mol
Entropy at 298.15 K (vibrations below 60 cm^-1 counted as 60): 552.2 J/(mol K)
Rotational constants (GHz): 0.972, 0.228, 0.206

34
C11H18N3OP
H -3.066 2.144 0.159
C 4.219 -2.206 -0.535
P -0.980 2.753 1.313
H -0.945 1.406 3.350
N -1.842 -0.170 -0.997
H -3.132 3.776 0.873
C 2.972 -1.701 -0.159
O 0.873 -0.869 -1.063
H 1.976 -1.278 -3.337
C -2.506 3.062 0.339
C -1.010 -0.005 0.157
H -2.455 1.121 2.451
H 2.715 -1.592 0.883
C 2.122 -1.356 -1.187
N 4.629 -2.367 -1.785
H 1.913 0.893 0.627
H -1.628 -2.301 -1.116
C -1.723 1.874 2.747
H 0.879 0.495 2.016
H -1.294 0.034 -1.823
C 0.375 -0.705 0.262
C 0.919 0.571 0.929
H 0.446 -1.653 0.797
N 3.798 -2.021 -2.777
H 4.936 -2.500 0.220
H -2.223 2.611 3.375
C 2.601 -1.538 -2.493
C -2.393 -1.516 -1.101
H -3.051 -1.696 -0.251
H -2.240 3.502 -0.622
C -0.290 1.349 0.347
H -0.021 1.744 -0.637
H -2.987 -1.595 -2.008
H -1.586 -0.266 1.048

## CN[C@@H]1[C@@H](Oc2ncn[nH]2)CCN[C@]1(F)C(F)(F)F, C9H13F4N5O

Vibrational wavenumbers, cm⁻¹: 30, 48, 52, 64, 81, 90, 145, 169, 184, 189, 233, 241, 287, 292, 318, 326, 331, 371, 390, 423, 463, 491, 504, 534, 568, 586, 593, 620, 682, 712, 722, 746, 757, 793, 809, 878, 899, 929, 959, 969, 995, 1015, 1056, 1067, 1074, 1107, 1109, 1122, 1149, 1150, 1168, 1209, 1217, 1223, 1231, 1233, 1252, 1295, 1297, 1320, 1326, 1357, 1374, 1386, 1392, 1404, 1408, 1458, 1467, 1476, 1497, 1501, 1504, 1508, 1527, 1557, 1618, 3005, 3041, 3077, 3080, 3091, 3099, 3102, 3128, 3133, 3275, 3540, 3561, 3690
Zero-point energy: 154.9 kcal/mol
Entropy at 298.15 K (vibrations below 60 cm^-1 counted as 60): 555.5 J/(mol K)
Rotational constants (GHz): 0.606, 0.266, 0.258

32
C9H13F4N5O
C -2.355 -0.870 1.373
H -0.626 0.762 0.736
C 2.173 -1.448 -0.665
H -2.887 -1.702 1.829
C -2.109 2.954 -1.821
H -1.157 -0.703 -1.249
N -0.107 2.794 -2.350
C -0.133 -0.501 -0.932
H -3.099 3.352 -1.681
N 2.140 -1.209 0.777
N -0.936 -1.205 1.292
H 2.652 -0.587 -1.129
C 1.282 -0.006 2.684
F 1.171 -1.188 3.292
C -0.158 -0.208 0.575
F 1.822 1.034 0.669
H 0.355 -2.582 -0.879
H 2.810 -2.311 -0.844
N -1.155 3.666 -2.375
H -2.813 -0.641 0.405
C 0.790 -1.659 -1.268
F 0.289 0.777 3.106
H -0.820 -2.117 0.874
C 1.267 -0.140 1.146
H 1.910 -2.043 1.301
C -0.497 1.638 -1.796
H 0.849 -1.763 -2.351
F 2.424 0.541 3.086
H 0.799 3.054 -2.692
N -1.760 1.687 -1.439
O 0.354 0.625 -1.690
H -2.474 -0.000 2.016

## CN[C@@H]1[C@H](Oc2ncn[nH]2)CCN[C@@]1(F)C(F)(F)F, C9H13F4N5O

Vibrational wavenumbers, cm⁻¹: 32, 47, 48, 60, 91, 116, 147, 162, 179, 193, 232, 246, 267, 297, 309, 322, 333, 373, 389, 452, 480, 490, 504, 529, 582, 602, 628, 638, 682, 716, 747, 750, 766, 791, 854, 871, 900, 908, 941, 972, 999, 1022, 1038, 1059, 1077, 1093, 1108, 1126, 1150, 1163, 1175, 1211, 1223, 1228, 1239, 1250, 1261, 1293, 1296, 1323, 1346, 1346, 1377, 1384, 1397, 1401, 1432, 1457, 1463, 1482, 1504, 1510, 1520, 1531, 1536, 1556, 1619, 2990, 3025, 3056, 3062, 3078, 3102, 3110, 3116, 3128, 3274, 3547, 3571, 3689
Zero-point energy: 155.2 kcal/mol
Entropy at 298.15 K (vibrations below 60 cm^-1 counted as 60): 552.7 J/(mol K)
Rotational constants (GHz): 0.828, 0.223, 0.208

32
C9H13F4N5O
H 3.296 0.091 -0.659
H -2.400 -0.840 -2.890
F 1.878 2.720 2.111
H 0.947 -1.419 -0.037
H 3.001 0.835 -2.225
H -1.923 -0.220 2.885
O -0.694 -0.504 -0.874
C 0.008 1.746 1.022
H 0.824 1.452 -1.454
C -1.022 -1.634 -1.489
H -2.244 0.194 1.199
F 0.001 3.772 2.245
C 2.524 0.322 -1.392
H 0.199 -1.285 2.268
C -1.454 0.038 1.938
N -0.583 -2.850 -1.264
H -1.206 1.981 2.594
C 0.219 -0.657 0.236
N -2.071 -2.884 -2.980
N 1.547 1.214 -0.788
C 0.770 3.025 1.436
F -0.885 2.183 0.023
H -1.084 -1.992 1.285
C -1.260 -3.572 -2.210
N -0.666 1.250 2.154
H -1.143 -4.635 -2.323
F 1.100 3.784 0.407
H 2.112 -0.623 -1.763
N -1.908 -1.619 -2.496
C -0.532 -1.075 1.485
C 0.931 0.688 0.408
H 1.717 0.514 1.147